Proton affinities, computed (gas phase, 298.15 K, ±0.02 eV)

Cc1ccc(C(N)(C#N)CC(F)F)cc1

ion formed: atom, proton affinity (eV)
Cc1ccc(C([NH3+])(C#N)CC(F)F)cc1: N, 9.084
Cc1ccc(C(N)(C#[NH+])CC(F)F)cc1: N, 8.386

C#CCNC(=O)C(COC(C)=O)C(C)C

C#CCNC(=[OH+])C(COC(C)=O)C(C)C: O, 9.599

COC(=O)C(C)N=[N+]=[N-]

COC(=[OH+])C(C)N=[N+]=[N-]: O, 8.662
C[OH+]C(=O)C(C)N=[N+]=[N-]: O, 7.855

CC(C)(C#N)CS

CC(C)(C#[NH+])CS: N, 8.372
CC(C)(C#N)C[SH2+]: S, 8.044

Nc1ccc(C2=CC2)cc1

[NH3+]c1ccc(C2=CC2)cc1: N, 9.080

c1cnc2c[nH]nc2c1

c1c[nH+]c2c[nH]nc2c1: N, 9.711
c1cnc2c[nH][nH+]c2c1: N, 9.305

CC(C)(CO)C(N)=O

CC(C)(CO)C(N)=[OH+]: O, 9.518